Calculated bond strengths (gas phase, 298.15 K, ±0.02 eV)

**C(=Nc1ccccc1)C1CCc2ccccc2S1**

bond: radicals formed | bond dissociation enthalpy (eV)
C-H: C(=Nc1ccccc1)[C]1CCc2ccccc2S1 + hydrogen atom, [H] | 3.323
C-C: [CH]=Nc1ccccc1 + [CH]1CCc2ccccc2S1 | 3.561
C-H: [CH]1CC(C=Nc2ccccc2)Sc2ccccc21 + hydrogen atom, [H] | 3.680
C-N: [N]=CC1CCc2ccccc2S1 + phenyl radical, [c]1ccccc1 | 3.976
C-H: [CH]1Cc2ccccc2SC1C=Nc1ccccc1 + hydrogen atom, [H] | 4.224
C-H: [C](=Nc1ccccc1)C1CCc2ccccc2S1 + hydrogen atom, [H] | 4.269
C-H: [c]1cccc2c1CCC(C=Nc1ccccc1)S2 + hydrogen atom, [H] | 4.864
C-H: [c]1cccc(N=CC2CCc3ccccc3S2)c1 + hydrogen atom, [H] | 4.876
C-H: [c]1ccc2c(c1)SC(C=Nc1ccccc1)CC2 + hydrogen atom, [H] | 4.895
C-H: [c]1cccc2c1SC(C=Nc1ccccc1)CC2 + hydrogen atom, [H] | 4.899
C-H: [c]1ccc2c(c1)CCC(C=Nc1ccccc1)S2 + hydrogen atom, [H] | 4.901
C-H: [c]1ccc(N=CC2CCc3ccccc3S2)cc1 + hydrogen atom, [H] | 4.909
C-H: [c]1ccccc1N=CC1CCc2ccccc2S1 + hydrogen atom, [H] | 4.914

**CC(C)(CCl)c1ccccc1**

C-C: C[C](C)c1ccccc1 + [CH2]Cl | 3.245
C-C: methyl radical, [CH3] + C[C](CCl)c1ccccc1 | 3.279
C-Cl: [CH2]C(C)(C)c1ccccc1 + chlorine atom, [Cl] | 3.706
C-C: C[C](C)CCl + phenyl radical, [c]1ccccc1 | 4.160
C-H: CC(C)([CH]Cl)c1ccccc1 + hydrogen atom, [H] | 4.245
C-H: [CH2]C(C)(CCl)c1ccccc1 + hydrogen atom, [H] | 4.422
C-H: CC(C)(CCl)c1[c]cccc1 + hydrogen atom, [H] | 4.821
C-H: CC(C)(CCl)c1c[c]ccc1 + hydrogen atom, [H] | 4.878
C-H: CC(C)(CCl)c1cc[c]cc1 + hydrogen atom, [H] | 4.903

**C=Cc1ccnc(-c2ccccc2)c1**

C-H: C=[C]c1ccnc(-c2ccccc2)c1 + hydrogen atom, [H] | 4.500
C-H: C=Cc1c[c]nc(-c2ccccc2)c1 + hydrogen atom, [H] | 4.640
C-H: C=Cc1[c]c(-c2ccccc2)ncc1 + hydrogen atom, [H] | 4.823
C-H: C=Cc1ccnc(-c2[c]cccc2)c1 + hydrogen atom, [H] | 4.825
C-H: [CH]=Cc1ccnc(-c2ccccc2)c1 + hydrogen atom, [H] | 4.828
C-H: C=Cc1ccnc(-c2c[c]ccc2)c1 + hydrogen atom, [H] | 4.885
C-H: C=Cc1ccnc(-c2cc[c]cc2)c1 + hydrogen atom, [H] | 4.893
C-H: C=Cc1[c]cnc(-c2ccccc2)c1 + hydrogen atom, [H] | 4.924
C-C: C=Cc1c[c]ncc1 + phenyl radical, [c]1ccccc1 | 4.952
C-C: vinyl radical, [CH]=C + [c]1ccnc(-c2ccccc2)c1 | 5.007

**C#CC(=O)C(=CC=C)CF**

C-H: C#CC(=O)C([CH]F)=CC=C + hydrogen atom, [H] | 3.564
C-F: C#CC(=O)C([CH2])=CC=C + fluorine atom, [F] | 4.054
C-C: C#C[C]=O + C=CC=[C]CF | 4.155
C-H: C#CC(=O)C(=C[C]=C)CF + hydrogen atom, [H] | 4.192
C-H: C#CC(=O)C(=[C]C=C)CF + hydrogen atom, [H] | 4.407
C-C: C#CC(=O)[C]=CC=C + [CH2]F | 4.426
C-H: [CH]=CC=C(CF)C(=O)C#C + hydrogen atom, [H] | 4.856
C-C: [C]#C + C=CC=C([C]=O)CF | 4.960
C-C: [CH]=C(CF)C(=O)C#C + vinyl radical, [CH]=C | 5.053
C-H: [C]#CC(=O)C(=CC=C)CF + hydrogen atom, [H] | 5.742

**CC(=O)OCC(=O)NCBr**

C-Br: [CH2]NC(=O)COC(C)=O + bromine atom, [Br] | 2.781
C-O: CC([O])=O + [CH2]C(=O)NCBr | 3.638
C-C: [CH2]OC(C)=O + O=[C]NCBr | 3.804
C-H: CC(=O)O[CH]C(=O)NCBr + hydrogen atom, [H] | 4.003
C-C: methyl radical, [CH3] + O=[C]OCC(=O)NCBr | 4.150
C-H: CC(=O)OCC(=O)N[CH]Br + hydrogen atom, [H] | 4.161
C-N: CC(=O)OCC([NH])=O + [CH2]Br | 4.207
C-N: CC(=O)OC[C]=O + [NH]CBr | 4.237
C-O: acetyl radical, C[C]=O + [O]CC(=O)NCBr | 4.267
C-H: [CH2]C(=O)OCC(=O)NCBr + hydrogen atom, [H] | 4.280
N-H: CC(=O)OCC(=O)[N]CBr + hydrogen atom, [H] | 4.763

**CN(CC(C)(C)C)C(=O)Cc1ccccc1**

C-C: CN([C]=O)CC(C)(C)C + benzyl radical, [CH2]c1ccccc1 | 3.200
C-C: [CH2]N(C)C(=O)Cc1ccccc1 + tert-butyl radical, C[C](C)C | 3.454
C-C: C[C](C)CN(C)C(=O)Cc1ccccc1 + methyl radical, [CH3] | 3.736
C-H: CN(CC(C)(C)C)C(=O)[CH]c1ccccc1 + hydrogen atom, [H] | 3.757
C-N: methyl radical, [CH3] + CC(C)(C)C[N]C(=O)Cc1ccccc1 | 3.793
C-N: C[N]C(=O)Cc1ccccc1 + [CH2]C(C)(C)C | 3.921
C-N: C[N]CC(C)(C)C + O=[C]Cc1ccccc1 | 3.930
C-H: [CH2]N(CC(C)(C)C)C(=O)Cc1ccccc1 + hydrogen atom, [H] | 4.021
C-H: CN([CH]C(C)(C)C)C(=O)Cc1ccccc1 + hydrogen atom, [H] | 4.275
C-C: [CH2]C(=O)N(C)CC(C)(C)C + phenyl radical, [c]1ccccc1 | 4.337
C-H: [CH2]C(C)(C)CN(C)C(=O)Cc1ccccc1 + hydrogen atom, [H] | 4.444
C-H: CN(CC(C)(C)C)C(=O)Cc1[c]cccc1 + hydrogen atom, [H] | 4.872
C-H: CN(CC(C)(C)C)C(=O)Cc1c[c]ccc1 + hydrogen atom, [H] | 4.879
C-H: CN(CC(C)(C)C)C(=O)Cc1cc[c]cc1 + hydrogen atom, [H] | 4.895